# Computed heats of reaction (gas phase, 298.15 K, from a machine-learned potential, ±3 kJ/mol)

reaction	reaction enthalpy (kJ/mol)
C=CNC(C=C)B(O)O + methane, C = propene, C=CC + C=CNCB(O)O	15.3
C=CNC(C=C)B(O)O + methane, C = ethylene, C=C + C=CNC(C)B(O)O	22.2
C=CNC(C=C)B(O)O + hydrogen bromide, Br = C=CNC(CCBr)B(O)O	-69.5
C=CNC(C=C)B(O)O + bromine, BrBr = C=CNC(B(O)O)C(Br)CBr	-127.5
CC(CC=O)CCN + methanol, CO = COC(O)CC(C)CCN	-43.1
CC(CC=O)CCN + water, O = CC(CCN)CC(O)O	-31.7
CC(CC=O)CCN + methane, C = CC(C)CC=O + ethylamine, CCN	12.0
CC(CC=O)CCN + hydroxylamine, NO = CC(CC=NO)CCN + water, O	-50.2